Calculated vibrations of C[C@@H](c1ccccc1)[C@@H]1CCC[C@H]2CCCC[C@@H]21, C18H26 (isolated molecules, harmonic):

Vibrational wavenumbers, cm⁻¹: 38, 41, 64, 99, 137, 157, 182, 204, 222, 232, 237, 278, 313, 324, 368, 395, 410, 411, 425, 456, 487, 533, 545, 565, 592, 629, 651, 712, 768, 779, 793, 804, 833, 857, 858, 874, 880, 909, 925, 932, 957, 977, 986, 999, 1003, 1015, 1023, 1039, 1048, 1055, 1062, 1082, 1088, 1102, 1106, 1115, 1127, 1141, 1171, 1173, 1180, 1186, 1200, 1217, 1234, 1251, 1267, 1279, 1287, 1290, 1306, 1322, 1326, 1342, 1344, 1350, 1360, 1366, 1368, 1380, 1381, 1387, 1390, 1395, 1406, 1413, 1416, 1488, 1488, 1491, 1492, 1493, 1502, 1505, 1506, 1513, 1515, 1532, 1631, 1652, 2970, 2978, 2992, 3012, 3012, 3017, 3020, 3022, 3027, 3035, 3037, 3038, 3060, 3065, 3070, 3076, 3082, 3089, 3095, 3109, 3123, 3167, 3170, 3184, 3193, 3205
Zero-point energy: 252.3 kcal/mol
Entropy at 298.15 K (vibrations below 60 cm^-1 counted as 60): 526.7 J/(mol K)
Rotational constants (GHz): 0.918, 0.231, 0.206